**Bond lengths and angles (computed, isolated molecules, atoms numbered as in the SMILES, hydrogens last)**

**Cc1ccc(/C(=C/P(C)C)C2CC2)cc1**

bond: length (Å)
C1-C2: 1.502
C2:C3: 1.395
C3:C4: 1.387
C4:C5: 1.399
C5-C6: 1.482
C6=C7: 1.347
C7-P8: 1.814
P8-C9: 1.841
P8-C10: 1.838
C6-C11: 1.494
C11-C12: 1.506
C12-C13: 1.503
C5:C14: 1.397
C14:C15: 1.390
C15:C2: 1.393
C13-C11: 1.502

angle: value (degrees)
C1-C2-C3: 120.9
C1-C2-C15: 121.2
C3-C2-C15: 117.8
C2-C3-C4: 121.2
C3-C4-C5: 121.1
C4-C5-C6: 121.8
C4-C5-C14: 117.7
C6-C5-C14: 120.5
C5-C6-C7: 121.1
C5-C6-C11: 117.1
C7-C6-C11: 121.7
C6-C7-P8: 127.1
C7-P8-C9: 101.9
C7-P8-C10: 97.9

**Cc1ccc(/C(=C\c2cccs2)C2CC2)cc1**

bond: length (Å)
C1-C2: 1.503
C2:C3: 1.393
C3:C4: 1.390
C4:C5: 1.394
C5-C6: 1.485
C6=C7: 1.345
C7-C8: 1.454
C8:C9: 1.377
C9:C10: 1.417
C10:C11: 1.366
C11:S12: 1.712
C6-C13: 1.487
C13-C14: 1.511
C14-C15: 1.504
C5:C16: 1.396
C16:C17: 1.389
C17:C2: 1.395
S12:C8: 1.729
C15-C13: 1.498

angle: value (degrees)
C1-C2-C3: 121.0
C1-C2-C17: 120.8
C3-C2-C17: 118.2
C2-C3-C4: 121.0
C3-C4-C5: 120.7
C4-C5-C6: 120.3
C4-C5-C16: 118.5
C6-C5-C16: 121.2
C5-C6-C7: 122.7
C5-C6-C13: 115.0
C7-C6-C13: 122.3
C6-C7-C8: 129.4
C7-C8-C9: 123.8
C7-C8-S12: 126.1